**Heats of reaction (computed, isolated molecules, 298.15 K, ±0.6 kcal/mol)**

| reaction | type | heat of reaction (kcal/mol) |
| --- | --- | --- |
| O=C1NC(=O)C(Cl)N1 + O (water) -> O=C1NC(=O)C(O)N1 + Cl (hydrogen chloride) | exchange of chlorine for hydroxyl | 0.6 |
| O=C1NC(=O)C(Cl)N1 + ClCl (chlorine) -> O=C1NC(=O)C(Cl)(Cl)N1 + Cl (hydrogen chloride) | chlorination of a saturated carbon | -24.3 |
| O=C1NC(=O)C(F)N1 + ClCl (chlorine) -> O=C1NC(=O)C(F)(Cl)N1 + Cl (hydrogen chloride) | chlorination of a saturated carbon | -27.6 |
| O=CC1NC(=O)NC1=O + [H][H] (hydrogen) -> O=C1NC(=O)C(CO)N1 | hydrogenation of the C=O bond | -20.9 |
| O=CC1NC(=O)NC1=O + NO (hydroxylamine) -> O=C1NC(=O)C(C=NO)N1 + O (water) | oxime formation | -13.2 |
| O=CC1NC(=O)NC1=O + CO (methanol) -> COC(O)C1NC(=O)NC1=O | addition of methanol to the carbonyl group | -15.9 |
| O=CC1NC(=O)NC1=O + C#N (hydrogen cyanide) -> N#CC(O)C1NC(=O)NC1=O | addition of hydrogen cyanide to the carbonyl group | -14.8 |